# Enthalpies of homolysis, calculated (gas phase, 298.15 K, from a machine-learned potential, ±2 kJ/mol)

## NCC=CCC(=O)O

| bond | radicals formed | enthalpy of homolysis (kJ/mol) |
| --- | --- | --- |
| C-N | amino radical, [NH2] + [CH2]C=CCC(=O)O | 302.6 |
| C-C | [CH2]N + [CH]=CCC(=O)O | 398.1 |
| C-C | [CH]=CCN + [CH2]C(=O)O | 410.9 |
| C-C | [CH2]C=CCN + O=[C]O | 330.8 |
| C-O | NCC=CC[C]=O + hydroxyl radical, [OH] | 461.0 |
| N-H | [NH]CC=CCC(=O)O + hydrogen atom, [H] | 423.9 |
| C-H | N[CH]C=CCC(=O)O + hydrogen atom, [H] | 329.6 |
| C-H | NC[C]=CCC(=O)O + hydrogen atom, [H] | 458.4 |
| C-H | NCC=[C]CC(=O)O + hydrogen atom, [H] | 454.6 |
| C-H | NCC=C[CH]C(=O)O + hydrogen atom, [H] | 344.1 |
| O-H | NCC=CCC([O])=O + hydrogen atom, [H] | 462.8 |

## NCC=CCc1ccccc1

| bond | radicals formed | enthalpy of homolysis (kJ/mol) |
| --- | --- | --- |
| C-N | amino radical, [NH2] + [CH2]C=CCc1ccccc1 | 297.2 |
| C-C | [CH2]N + [CH]=CCc1ccccc1 | 393.0 |
| C-C | [CH]=CCN + benzyl radical, [CH2]c1ccccc1 | 372.1 |
| C-C | [CH2]C=CCN + phenyl radical, [c]1ccccc1 | 368.7 |
| N-H | [NH]CC=CCc1ccccc1 + hydrogen atom, [H] | 419.9 |
| C-H | N[CH]C=CCc1ccccc1 + hydrogen atom, [H] | 324.9 |
| C-H | NC[C]=CCc1ccccc1 + hydrogen atom, [H] | 453.7 |
| C-H | NCC=[C]Cc1ccccc1 + hydrogen atom, [H] | 452.8 |
| C-H | NCC=C[CH]c1ccccc1 + hydrogen atom, [H] | 340.9 |
| C-H | NCC=CCc1[c]cccc1 + hydrogen atom, [H] | 470.8 |
| C-H | NCC=CCc1c[c]ccc1 + hydrogen atom, [H] | 470.5 |
| C-H | NCC=CCc1cc[c]cc1 + hydrogen atom, [H] | 472.1 |